Calculated electron affinities of radicals (gas phase, 298.15 K, machine-learned potential, ±0.02 eV):

radical                  anion                     electron affinity (eV)
COS(=O)(=O)O[CH]C#N      COS(=O)(=O)O[CH-]C#N      2.361
COS(=O)(=O)O[CH]C(C)=O   COS(=O)(=O)O[CH-]C(C)=O   2.629
[CH2]C(=O)COS(=O)(=O)OC  [CH2-]C(=O)COS(=O)(=O)OC  2.646
COS(=O)(=O)OCCC([O])=O   COS(=O)(=O)OCCC(=O)[O-]   4.110